# Computed electron affinities of radicals (gas phase, 298.15 K, ±0.5 kcal/mol)

{"radical": "CCc1cnc(C([NH])=O)cn1", "anion": "CCc1cnc(C([NH-])=O)cn1", "electron_affinity_kcal_per_mol": 72.6}